Calculated heats of reaction (isolated molecules, 298.15 K, ±0.7 kcal/mol)

| reaction | heat of reaction (kcal/mol) | Gibbs energy of reaction (kcal/mol) |
| --- | --- | --- |
| O=C(O)c1nc(C2CC2)cs1 + CN = CNC(=O)c1nc(C2CC2)cs1 + O | -10.6 | -10.3 |
| O=C(O)c1nc(C2CC2)cs1 + ClCl = O=C(O)c1nc(C2(Cl)CC2)cs1 + Cl | -28.4 | -27.7 |
| O=C(O)c1nc(C2CC2)cs1 + C = Cc1nc(C2CC2)cs1 + O=CO | 6.6 | 3.7 |
| O=C(O)c1nc(C2CC2)cs1 + CO = COC(=O)c1nc(C2CC2)cs1 + O | -5.1 | -4.1 |